Computed binding of pairs of molecules (gas phase, best geometry found, against the relaxed molecules far apart, machine-learned potential, ±0.004 eV)

pair: binding energy (eV) | closest contact
CC(C)[C@@H](C)N with pyridine, c1ccncc1: 0.220 | H···N 2.26 Å
NCO[SiH3] with trimethylamine, CN(C)C: 0.268 | H···N 2.13 Å
hydroxide, [OH-] with acrolein, C=CC=O: 1.010 | O···H 1.86 Å